Heats of reaction, computed (gas phase, 298.15 K, ±1.8 to 5 kJ/mol)

| reaction | type | reaction enthalpy (kJ/mol) | ΔG (kJ/mol) |
| --- | --- | --- | --- |
| CC(C)CC(=O)c1nnc[nH]1 + [H][H] = CC(C)CC(O)c1nnc[nH]1 | hydrogenation of the C=O bond | -50 | -14 |
| CC(C)CC(=O)c1nnc[nH]1 + C = CCC + CCC(=O)c1nnc[nH]1 | exchange of groups with methane | 17 | 8 |
| CC(C)CC(=O)c1nnc[nH]1 + CN = CN=C(CC(C)C)c1nnc[nH]1 + O | imine formation with methylamine | -14 | -8 |
| CC(C)CC(=O)c1nnc[nH]1 + ClCl = CC(C)C(Cl)C(=O)c1nnc[nH]1 + Cl | chlorination of a saturated carbon | -112 | -108 |
| CC(C)CC(=O)c1nnc[nH]1 + NO = CC(C)CC(=NO)c1nnc[nH]1 + O | oxime formation | -49 | -42 |
| CC(C)CC(=O)c1nnc[nH]1 + ClCl = CC(C)(Cl)CC(=O)c1nnc[nH]1 + Cl | chlorination of a saturated carbon | -132 | -127 |
| CC(C)CC(=O)c1nnc[nH]1 + ClCl = CC(C)CC(=O)c1nnc(Cl)[nH]1 + Cl | chlorination of the aromatic ring | -107 | -104 |
| CC(C)CC(=O)c1nnc[nH]1 + O[N+](=O)[O-] = CC(C)CC(=O)c1nnc([N+](=O)[O-])[nH]1 + O | nitration of the aromatic ring with nitric acid | -86 | -80 |
| O=[N+]([O-])CCCC(F)(F)F + C = CCCC[N+](=O)[O-] + FC(F)F | exchange of groups with methane | 36 | 28 |
| O=[N+]([O-])CCCC(F)(F)F + ClCl = O=[N+]([O-])C(Cl)CCC(F)(F)F + Cl | chlorination of a saturated carbon | -102 | -100 |
| O=[N+]([O-])CCCC(F)(F)F + 3 [H][H] = NCCCC(F)(F)F + 2 O | reduction of the nitro group with hydrogen | -436 | -422 |
| O=[N+]([O-])CCCC(F)(F)F + ClCl = O=[N+]([O-])CCC(Cl)C(F)(F)F + Cl | chlorination of a saturated carbon | -103 | -99 |
| O=[N+]([O-])CCCC(F)(F)F + C = CCCC(F)(F)F + C[N+](=O)[O-] | exchange of groups with methane | 14 | 2 |
| N#Cc1ccc2nc(N)[nH]c2c1 + C = C#N + Cc1ccc2nc(N)[nH]c2c1 | exchange of groups with methane | 46 | 41 |
| N#Cc1ccc2nc(N)[nH]c2c1 + ClCl = N#Cc1cc2[nH]c(N)nc2cc1Cl + Cl | chlorination of the aromatic ring | -113 | -110 |
| N#Cc1ccc2nc(N)[nH]c2c1 + O[N+](=O)[O-] = N#Cc1ccc2nc(N)[nH]c2c1[N+](=O)[O-] + O | nitration of the aromatic ring with nitric acid | -115 | -108 |
| N#Cc1ccc2nc(N)[nH]c2c1 + O = NC(=O)c1ccc2nc(N)[nH]c2c1 | addition of water to the C≡N bond | -73 | -25 |
| N#Cc1ccc2nc(N)[nH]c2c1 + O[N+](=O)[O-] = N#Cc1cc([N+](=O)[O-])c2nc(N)[nH]c2c1 + O | nitration of the aromatic ring with nitric acid | -102 | -97 |
| N#Cc1ccc2nc(N)[nH]c2c1 + ClCl = N#Cc1cc(Cl)c2nc(N)[nH]c2c1 + Cl | chlorination of the aromatic ring | -115 | -113 |
| CC(=O)c1ncnnc1C(=O)C1(C(C)=O)OCCC1F + C = CC(=O)c1ncnnc1C(=O)C1(C)OCCC1F + CC=O | exchange of groups with methane | 31 | 21 |
| CC(=O)c1ncnnc1C(=O)C1(C(C)=O)OCCC1F + C#N = CC(=O)c1ncnnc1C(=O)C1(C(C)(O)C#N)OCCC1F | addition of hydrogen cyanide to the carbonyl group | -28 | 22 |
| CC(=O)c1ncnnc1C(=O)C1(C(C)=O)OCCC1F + CO = COC(C)(O)c1ncnnc1C(=O)C1(C(C)=O)OCCC1F | addition of methanol to the carbonyl group | -45 | 13 |
| CC(=O)c1ncnnc1C(=O)C1(C(C)=O)OCCC1F + NO = CC(=O)c1ncnnc1C(=O)C1(C(C)=NO)OCCC1F + O | oxime formation | -38 | -35 |
| CC(=O)c1ncnnc1C(=O)C1(C(C)=O)OCCC1F + NO = CC(=O)C1(C(=O)c2nncnc2C(C)=NO)OCCC1F + O | oxime formation | -48 | -42 |
| CC(=O)c1ncnnc1C(=O)C1(C(C)=O)OCCC1F + [H][H] = CC(=O)C1(C(=O)c2nncnc2C(C)O)OCCC1F | hydrogenation of the C=O bond | -75 | -36 |
| CC(=O)c1ncnnc1C(=O)C1(C(C)=O)OCCC1F + CN = CN=C(C)c1ncnnc1C(=O)C1(C(C)=O)OCCC1F + O | imine formation with methylamine | -22 | -17 |
| CC(=O)c1ncnnc1C(=O)C1(C(C)=O)OCCC1F + CO = COC(O)(c1nncnc1C(C)=O)C1(C(C)=O)OCCC1F | addition of methanol to the carbonyl group | -42 | 18 |
| O=C(OCCl)OCC(F)(F)F + ClCl = O=C(OCCl)OC(Cl)C(F)(F)F + Cl | chlorination of a saturated carbon | -105 | -102 |
| O=C(OCCl)OCC(F)(F)F + O = O=C(OCO)OCC(F)(F)F + Cl | exchange of chlorine for hydroxyl | -13 | -10 |
| O=C(OCCl)OCC(F)(F)F + ClCl = O=C(OCC(F)(F)F)OC(Cl)Cl + Cl | chlorination of a saturated carbon | -102 | -99 |
| O=C(OCCl)OCC(F)(F)F + O = O=C(O)OCCl + OCC(F)(F)F | hydrolysis of the C(=O)-O bond | 3 | -4 |
| O=C(OCCl)OCC(F)(F)F + C = CCOC(=O)OCCl + FC(F)F | exchange of groups with methane | 11 | 3 |
| O=C(OCCl)OCC(F)(F)F + C = CC(F)(F)F + COC(=O)OCCl | exchange of groups with methane | -10 | -18 |
| O=C(OCCl)OCC(F)(F)F + O = O=C(O)OCC(F)(F)F + OCCl | hydrolysis of the C(=O)-O bond | 1 | -6 |
| O=S(=O)(NCO)c1cccc(Br)c1 + ClCl = O=S(=O)(NC(O)Cl)c1cccc(Br)c1 + Cl | chlorination of a saturated carbon | -122 | -117 |
| O=S(=O)(NCO)c1cccc(Br)c1 = O=CNS(=O)(=O)c1cccc(Br)c1 + [H][H] | loss of hydrogen from the alcohol | 48 | 10 |
| O=S(=O)(NCO)c1cccc(Br)c1 + ClCl = O=S(=O)(NCO)c1ccc(Cl)c(Br)c1 + Cl | chlorination of the aromatic ring | -112 | -109 |
| O=S(=O)(NCO)c1cccc(Br)c1 + O[N+](=O)[O-] = O=[N+]([O-])c1c(Br)cccc1S(=O)(=O)NCO + O | nitration of the aromatic ring with nitric acid | -83 | -74 |
| O=S(=O)(NCO)c1cccc(Br)c1 + O[N+](=O)[O-] = O=[N+]([O-])c1ccc(Br)cc1S(=O)(=O)NCO + O | nitration of the aromatic ring with nitric acid | -92 | -86 |
| O=S(=O)(NCO)c1cccc(Br)c1 + ClCl = O=S(=O)(NCO)c1cc(Cl)cc(Br)c1 + Cl | chlorination of the aromatic ring | -116 | -113 |
| O=S(=O)(NCO)c1cccc(Br)c1 + Cl = O=S(=O)(NCO)c1cccc(Cl)c1 + Br | exchange of bromine for chlorine | 4 | 4 |
| CCc1nc(Br)c[nH]1 + Cl = CCc1nc(Cl)c[nH]1 + Br | exchange of bromine for chlorine | 4 | 4 |
| CCc1nc(Br)c[nH]1 + ClCl = ClCCc1nc(Br)c[nH]1 + Cl | chlorination of a saturated carbon | -124 | -119 |
| CCc1nc(Br)c[nH]1 + ClCl = CC(Cl)c1nc(Br)c[nH]1 + Cl | chlorination of a saturated carbon | -127 | -123 |
| CCc1nc(Br)c[nH]1 + O[N+](=O)[O-] = CCc1nc(Br)c([N+](=O)[O-])[nH]1 + O | nitration of the aromatic ring with nitric acid | -112 | -105 |
| CCc1nc(Br)c[nH]1 + ClCl = CCc1nc(Br)c(Cl)[nH]1 + Cl | chlorination of the aromatic ring | -107 | -105 |
| CCc1nc(Br)c[nH]1 + C = CC + Cc1nc(Br)c[nH]1 | exchange of groups with methane | 10 | 5 |
| CC(C)(C)c1cc([N+](=O)[O-])ccn1 + C = CC + CC(C)c1cc([N+](=O)[O-])ccn1 | exchange of groups with methane | 19 | 12 |
| CC(C)(C)c1cc([N+](=O)[O-])ccn1 + ClCl = CC(C)(C)c1cc([N+](=O)[O-])c(Cl)cn1 + Cl | chlorination of the aromatic ring | -93 | -91 |
| CC(C)(C)c1cc([N+](=O)[O-])ccn1 + ClCl = CC(C)(C)c1nccc([N+](=O)[O-])c1Cl + Cl | chlorination of the aromatic ring | -73 | -72 |
| CC(C)(C)c1cc([N+](=O)[O-])ccn1 + ClCl = CC(C)(CCl)c1cc([N+](=O)[O-])ccn1 + Cl | chlorination of a saturated carbon | -121 | -118 |
| CC(C)(C)c1cc([N+](=O)[O-])ccn1 + O[N+](=O)[O-] = CC(C)(C)c1cc([N+](=O)[O-])cc([N+](=O)[O-])n1 + O | nitration of the aromatic ring with nitric acid | -112 | -107 |
| CC(C)(C)c1cc([N+](=O)[O-])ccn1 + 3 [H][H] = CC(C)(C)c1cc(N)ccn1 + 2 O | reduction of the nitro group with hydrogen | -475 | -461 |
| CC(C)(C)c1cc([N+](=O)[O-])ccn1 + O[N+](=O)[O-] = CC(C)(C)c1cc([N+](=O)[O-])c([N+](=O)[O-])cn1 + O | nitration of the aromatic ring with nitric acid | -77 | -71 |
| Sc1cc(Cl)on1 + ClCl = Sc1noc(Cl)c1Cl + Cl | chlorination of the aromatic ring | -101 | -99 |
| Sc1cc(Cl)on1 + O[N+](=O)[O-] = O=[N+]([O-])c1c(S)noc1Cl + O | nitration of the aromatic ring with nitric acid | -91 | -84 |
| CC(=O)Oc1cc(N)nc(C=O)n1 + [H][H] = CC(=O)Oc1cc(N)nc(CO)n1 | hydrogenation of the C=O bond | -93 | -56 |
| CC(=O)Oc1cc(N)nc(C=O)n1 + C#N = CC(=O)Oc1cc(N)nc(C(O)C#N)n1 | addition of hydrogen cyanide to the carbonyl group | -70 | -22 |
| CC(=O)Oc1cc(N)nc(C=O)n1 + O = CC(=O)Oc1cc(N)nc(C(O)O)n1 | hydration of the carbonyl group | -38 | 9 |
| CC(=O)Oc1cc(N)nc(C=O)n1 + OO = CC(=O)Oc1cc(N)nc(C(=O)O)n1 + O | oxidation of the C(=O)-H group with hydrogen peroxide | -361 | -354 |
| CC(=O)Oc1cc(N)nc(C=O)n1 + CN = CN=Cc1nc(N)cc(OC(C)=O)n1 + O | imine formation with methylamine | -27 | -21 |
| CC(=O)Oc1cc(N)nc(C=O)n1 + NO = CC(=O)Oc1cc(N)nc(C=NO)n1 + O | oxime formation | -67 | -58 |
| CC(=O)Oc1cc(N)nc(C=O)n1 + C = C=O + CC(=O)Oc1cc(N)nc(C)n1 | exchange of groups with methane | 24 | 17 |
| CC(=O)Oc1cc(N)nc(C=O)n1 + C = CC + Nc1cc(OC=O)nc(C=O)n1 | exchange of groups with methane | 40 | 36 |
| CNC(=O)C(N)Oc1ccccc1 + O[N+](=O)[O-] = CNC(=O)C(N)Oc1ccc([N+](=O)[O-])cc1 + O | nitration of the aromatic ring with nitric acid | -130 | -125 |
| CNC(=O)C(N)Oc1ccccc1 + ClCl = NC(Oc1ccccc1)C(=O)NCCl + Cl | chlorination of a saturated carbon | -121 | -117 |
| CNC(=O)C(N)Oc1ccccc1 + ClCl = CNC(=O)C(N)(Cl)Oc1ccccc1 + Cl | chlorination of a saturated carbon | -132 | -128 |
| CNC(=O)C(N)Oc1ccccc1 + C = CNC(C)=O + NCOc1ccccc1 | exchange of groups with methane | 17 | 2 |
| CNC(=O)C(N)Oc1ccccc1 + C = CC(N)Oc1ccccc1 + CNC=O | exchange of groups with methane | 22 | 12 |
| CNC(=O)C(N)Oc1ccccc1 + ClCl = CNC(=O)C(N)Oc1cccc(Cl)c1 + Cl | chlorination of the aromatic ring | -123 | -120 |
| CNC(=O)C(N)Oc1ccccc1 + O[N+](=O)[O-] = CNC(=O)C(N)Oc1ccccc1[N+](=O)[O-] + O | nitration of the aromatic ring with nitric acid | -118 | -112 |
| CNC(=O)C(N)Oc1ccccc1 + ClCl = CNC(=O)C(N)Oc1ccccc1Cl + Cl | chlorination of the aromatic ring | -122 | -120 |
| OCC(Br)CO = C=C(Br)CO + O | loss of water | 48 | 0 |
| OCC(Br)CO + ClCl = OCC(Br)C(O)Cl + Cl | chlorination of a saturated carbon | -134 | -130 |
| OCC(Br)CO + C = CC(Br)CO + CO | exchange of groups with methane | 23 | 14 |
| OCC(Br)CO = O=CC(Br)CO + [H][H] | loss of hydrogen from the alcohol | 81 | 45 |
| OCC(Br)CO + C = CCO + OCCBr | exchange of groups with methane | 24 | 14 |
| OCC(Br)CO + ClCl = OCC(Cl)(Br)CO + Cl | chlorination of a saturated carbon | -119 | -115 |
| OCC(Br)CO + Cl = OCC(Cl)CO + Br | exchange of bromine for chlorine | 8 | 8 |
| OCC(Br)CO = OC=CCO + Br | loss of hydrogen bromide | 56 | 13 |